**Enthalpies of isomers, calculated (isolated molecules, 298.15 K)**

**C7H9F3N5O5P (±0.013 eV)**

isomer: relative enthalpy (eV)
CC(=O)NC[P@](c1nnc([N+](=O)[O-])[nH]1)[C@@H](O)OC(F)(F)F: 0.051
CC(=O)NC[P@](c1nnc([N+](=O)[O-])[nH]1)[C@H](O)OC(F)(F)F: 0.000

**C7H13NOS (±0.02 eV)**

CN(C)/C=C/C=C/[S@](C)=O: 3.026
CN(CS)C(=O)CC1CC1: 1.734
O=C(CS)NCC1CCC1: 1.356
C[C@]1(C(N)=O)CCCCS1: 0.000
CSCN(C)/C=C/[C@H]1CO1: 3.195

**C15H12ClNO (±0.03 eV)**

N#C[C@H](Cc1ccc(Cl)cc1)Oc1ccccc1: 0.562
O=C[C@H](/C=C/c1ccncc1)c1ccc(Cl)cc1: 0.811
N#C[C@](O)(Cc1ccccc1)c1ccc(Cl)cc1: 0.146
N#Cc1ccc(C[C@H](Cl)Oc2ccccc2)cc1: 0.236
O=C[C@H](/C=C/c1ccc(Cl)cc1)c1ccncc1: 0.827
N#Cc1ccc([C@H](O)Cc2ccc(Cl)cc2)cc1: 0.000